Distorted molecules, calculated positions (Å), displacements from the relaxed shape (Å), forces (eV/Å, ±0.009) and work on the way back, half of force times distance (eV). Atoms in the order of the SMILES, hydrogens last

CN(/C=C\Oc1ccccc1)CB(O)O:

atom x y z dx dy dz Fx Fy Fz work
C1 0.953 -0.123 -3.953 0.000 0.000 0.000 -0.006 -0.009 0.018 0.000
N2 0.416 0.010 -2.607 0.000 0.000 0.000 0.002 0.017 0.011 0.000
C3 0.479 -1.173 -1.874 0.000 0.000 0.000 0.000 -0.004 -0.016 0.000
C4 0.575 -1.379 -0.554 0.000 0.000 0.000 0.007 -0.053 0.001 0.000
O5 0.757 -0.371 0.368 0.000 0.000 0.000 -0.037 -0.021 -0.005 0.000
C6 0.081 -0.475 1.557 0.000 0.000 0.000 -0.249 -0.044 0.410 0.000
C7 0.556 0.322 2.595 0.000 0.000 0.000 0.024 -0.010 -0.050 0.000
C8 -0.087 0.295 3.824 0.000 0.000 0.000 -0.209 -0.288 -0.291 0.000
C9 -1.196 -0.522 4.023 0.000 0.000 0.000 -1.723 -1.657 -0.816 0.000
C10 -1.770 -1.378 2.992 -0.105 -0.075 0.016 9.068 6.574 -1.388 0.734
C11 -1.035 -1.282 1.733 0.000 0.000 0.000 -1.817 -0.880 1.373 0.000
C12 0.835 1.244 -1.934 0.000 0.000 0.000 -0.024 -0.002 -0.017 0.000
B13 -0.195 1.688 -0.821 0.000 0.000 0.000 0.011 0.007 0.001 0.000
O14 0.172 2.622 0.098 0.000 0.000 0.000 0.018 -0.011 -0.023 0.000
O15 -1.479 1.229 -0.843 0.000 0.000 0.000 -0.011 0.000 -0.001 0.000
H16 0.650 0.738 -4.543 0.000 0.000 0.000 0.002 0.010 -0.011 0.000
H17 2.048 -0.183 -3.957 0.000 0.000 0.000 0.008 0.003 -0.002 0.000
H18 0.553 -1.020 -4.421 0.000 0.000 0.000 0.001 -0.004 -0.007 0.000
H19 0.402 -2.070 -2.473 0.000 0.000 0.000 0.002 0.006 0.003 0.000
H20 0.559 -2.384 -0.157 0.000 0.000 0.000 0.000 0.022 -0.009 0.000
H21 1.417 0.950 2.417 0.000 0.000 0.000 0.005 0.007 0.001 0.000
H22 0.284 0.912 4.631 0.000 0.000 0.000 -0.056 -0.040 0.019 0.000
H23 -1.693 -0.543 4.983 0.000 0.000 0.000 0.114 0.148 0.155 0.000
H24 -2.535 -1.931 3.115 0.000 0.000 0.000 -5.258 -3.797 0.837 0.000
H25 -1.422 -1.867 0.913 0.000 0.000 0.000 0.136 0.024 -0.222 0.000
H26 0.857 2.028 -2.695 0.000 0.000 0.000 0.000 -0.002 0.004 0.000
H27 1.854 1.164 -1.539 0.000 0.000 0.000 0.013 -0.003 0.004 0.000
H28 -0.551 2.831 0.693 0.000 0.000 0.000 -0.020 0.005 0.017 0.000
H29 -1.586 0.593 -1.556 0.000 0.000 0.000 0.000 -0.001 0.003 0.000

Sum of the work: 0.734 eV. Energy above the relaxed shape: 0.686 eV

C#CC/C(=C\CCO)C1CC1:

atom x y z dx dy dz Fx Fy Fz work
C1 -1.794 0.308 -2.888 0.018 -0.010 0.016 -0.073 0.088 0.188 0.000
C2 -1.705 0.131 -1.696 0.010 0.017 0.025 -0.138 0.135 -0.881 0.011
C3 -1.581 -0.070 -0.274 -0.009 0.039 0.007 -0.296 -1.990 0.606 0.035
C4 -0.169 -0.439 0.132 -0.034 -0.026 0.025 1.844 4.420 -0.114 0.090
C5 0.763 0.574 0.399 0.026 0.026 -0.034 -2.739 -3.166 -0.424 0.070
C6 0.491 1.987 0.466 0.035 -0.032 -0.011 -0.430 2.366 -0.133 0.045
C7 0.302 2.481 1.909 0.013 -0.023 -0.003 0.561 2.526 -0.245 0.025
O8 -0.800 1.917 2.541 0.009 0.036 -0.017 0.069 -2.120 0.311 0.040
C9 0.235 -1.799 0.021 0.005 0.052 -0.020 -0.516 -2.985 1.339 0.092
C10 1.652 -2.312 -0.207 0.016 -0.002 -0.006 0.208 0.839 0.580 0.001
C11 0.630 -2.461 -1.260 0.020 -0.008 0.031 -0.637 0.479 -2.211 0.043
H12 -1.925 0.517 -3.923 -0.021 0.022 0.024 0.074 -0.083 0.056 0.001
H13 -2.228 -0.932 0.034 -0.024 0.019 0.026 0.317 0.595 -0.351 0.003
H14 -1.963 0.764 0.266 -0.021 0.001 0.010 -0.089 0.771 0.372 -0.003
H15 1.689 0.210 0.726 -0.053 -0.035 0.014 1.470 -0.228 0.281 0.033
H16 -0.415 2.273 -0.088 0.023 0.005 0.005 0.262 -0.206 0.025 -0.003
H17 1.318 2.587 0.031 0.029 0.025 0.007 -0.327 -0.387 0.170 0.009
H18 0.079 3.620 1.940 0.001 0.048 0.011 0.514 -1.813 -0.324 0.045
H19 1.266 2.351 2.443 0.053 0.017 -0.030 -0.516 -0.167 0.104 0.017
H20 -0.643 0.935 2.524 0.014 0.002 0.006 -0.393 1.350 0.089 0.001
H21 -0.399 -2.451 0.681 -0.024 0.042 0.010 0.713 0.379 -0.676 0.004
H22 2.406 -1.522 -0.342 0.007 0.037 -0.005 -0.280 -0.742 0.049 0.015
H23 1.934 -3.205 0.337 -0.030 -0.001 0.029 0.142 0.270 0.000 0.002
H24 0.695 -1.775 -2.146 0.019 -0.002 -0.020 -0.001 -0.806 0.961 0.009
H25 0.216 -3.446 -1.503 -0.025 -0.006 0.022 0.263 0.475 0.227 0.002

Sum of the work: 0.586 eV. Energy above the relaxed shape: 0.594 eV

CN(C)C(=N)CC(F)(F)F:

atom x y z dx dy dz Fx Fy Fz work
C1 -2.378 0.378 -0.277 -0.059 -0.085 0.053 3.233 4.033 0.283 0.259
N2 -1.050 -0.132 -0.409 -0.035 0.036 0.027 3.173 -2.137 -2.153 0.123
C3 -0.430 0.080 -1.812 -0.037 0.074 -0.076 0.593 -3.375 3.802 0.280
C4 -0.261 -0.311 0.782 0.011 -0.120 0.061 3.905 -2.386 -13.078 0.234
N5 -0.796 0.210 1.646 -0.027 -0.059 -0.163 -2.249 3.581 16.058 1.384
C6 1.128 -0.895 0.673 0.042 -0.030 0.014 -0.252 -0.891 1.854 -0.021
C7 2.316 0.113 0.663 0.079 0.003 0.023 0.014 -2.457 -2.908 0.037
F8 2.372 0.800 1.718 0.081 -0.045 -0.037 -0.079 1.932 2.389 0.091
F9 3.540 -0.501 0.528 0.138 0.039 -0.008 -1.113 -0.159 0.202 0.081
F10 2.246 0.912 -0.424 0.082 -0.049 -0.033 -0.309 0.129 0.382 0.022
H11 -2.757 0.237 -1.249 0.123 0.000 -0.015 -1.531 -0.242 -0.654 0.089
H12 -2.164 1.609 -0.139 0.072 0.061 0.077 -1.504 -2.814 0.049 0.138
H13 -2.775 -0.087 0.591 0.066 -0.164 0.052 -1.149 0.055 0.349 0.033
H14 -0.124 1.046 -1.929 0.060 -0.014 0.017 0.182 2.866 -0.594 0.020
H15 0.560 -0.492 -1.863 0.021 0.049 -0.053 -1.738 0.258 -0.246 0.005
H16 -1.234 -0.272 -2.408 -0.163 0.099 0.091 0.037 -0.134 -1.317 0.070
H17 -0.110 -0.112 2.656 0.029 -0.204 0.071 -2.670 1.513 -3.069 0.302
H18 1.185 -1.598 -0.155 -0.006 -0.078 0.045 0.310 -0.004 0.176 -0.003
H19 1.075 -1.426 1.690 -0.133 0.047 0.136 1.146 0.232 -1.529 0.175

Sum of the work: 3.319 eV. Energy above the relaxed shape: 3.545 eV

COc1ccc(C/N=C/S)cc1:

atom x y z dx dy dz Fx Fy Fz work
C1 0.314 3.588 2.285 0.022 0.021 0.046 -2.140 -3.142 -4.259 0.154
O2 1.139 2.423 1.983 -0.021 -0.061 0.017 1.178 2.238 2.306 0.061
C3 0.762 1.542 1.091 0.018 -0.044 0.058 -1.416 0.352 -1.710 0.070
C4 1.625 0.519 0.772 0.019 0.009 -0.029 1.594 -0.531 0.997 0.002
C5 1.304 -0.417 -0.151 0.028 0.039 -0.022 -0.984 -1.858 -1.138 0.037
C6 0.062 -0.421 -0.831 -0.018 -0.043 0.020 -1.210 1.272 -0.649 0.023
C7 -0.316 -1.458 -1.902 -0.048 -0.031 -0.028 0.706 -0.512 3.523 0.058
N8 -0.175 -2.843 -1.341 -0.029 -0.076 -0.033 5.391 5.189 -0.437 0.268
C9 -1.178 -3.459 -1.301 0.012 0.021 0.013 -6.276 -4.662 -0.271 0.088
S10 -1.241 -5.124 -0.674 0.008 -0.015 -0.001 -2.015 0.043 -0.478 0.008
C11 -0.804 0.683 -0.650 -0.035 -0.006 -0.044 4.948 0.451 4.091 0.178
C12 -0.401 1.685 0.366 0.048 0.007 0.039 -1.022 -2.103 -1.841 0.068
H13 -0.670 3.162 2.548 0.002 -0.053 -0.061 0.326 0.689 0.465 0.032
H14 0.765 4.161 2.979 -0.017 0.004 -0.027 1.516 1.426 2.402 0.042
H15 0.149 4.173 1.340 0.013 -0.009 -0.010 0.297 -0.380 0.805 0.000
H16 2.564 0.426 1.322 0.038 -0.029 -0.043 -0.274 0.160 -0.182 0.004
H17 1.933 -1.295 -0.341 -0.006 -0.002 -0.046 0.027 0.556 0.183 0.005
H18 -1.311 -1.257 -2.222 -0.037 -0.019 0.044 -0.707 0.062 -0.651 0.002
H19 0.428 -1.390 -2.606 -0.003 -0.020 0.105 1.242 0.185 -2.245 0.122
H20 -2.158 -3.176 -1.757 -0.006 -0.026 -0.039 0.440 0.021 0.484 0.011
H21 -0.019 -5.141 -0.307 -0.053 -0.024 -0.014 1.831 -0.007 0.536 0.052
H22 -1.692 0.831 -1.092 0.010 0.066 0.057 -2.943 0.162 -1.746 0.059
H23 -1.047 2.495 0.604 0.087 0.000 0.114 -0.511 0.388 -0.185 0.033

Sum of the work: 1.378 eV. Energy above the relaxed shape: 1.350 eV